Vibrations (computed, gas phase, harmonic):

CC[C@H]1CC[C@@H](C=O)CC1, C9H16O

Vibrational wavenumbers, cm⁻¹: 64, 84, 113, 173, 190, 226, 255, 301, 348, 378, 430, 442, 474, 570, 695, 762, 781, 796, 833, 915, 933, 936, 948, 974, 1016, 1035, 1063, 1067, 1109, 1120, 1134, 1167, 1190, 1221, 1243, 1291, 1298, 1320, 1326, 1346, 1367, 1376, 1385, 1393, 1398, 1412, 1418, 1424, 1482, 1488, 1496, 1496, 1505, 1509, 1517, 1778, 2895, 2980, 3000, 3005, 3017, 3029, 3034, 3036, 3038, 3055, 3065, 3074, 3088, 3095, 3109, 3120
Zero-point energy: 620.0 kJ/mol
Entropy at 298.15 K (vibrations below 60 cm^-1 counted as 60): 416.2 J/(mol K)
Rotational constants (GHz): 2.323, 0.815, 0.744

CC[C@H]1CC[C@H](C=O)CC1, C9H16O

Vibrational wavenumbers, cm⁻¹: 55, 86, 109, 165, 210, 230, 237, 270, 330, 393, 402, 448, 462, 534, 699, 764, 783, 800, 838, 912, 927, 940, 956, 992, 1035, 1044, 1061, 1078, 1084, 1122, 1143, 1184, 1200, 1246, 1257, 1278, 1300, 1313, 1325, 1335, 1349, 1374, 1378, 1396, 1406, 1409, 1418, 1426, 1484, 1489, 1493, 1497, 1505, 1509, 1516, 1778, 2900, 2983, 2984, 3005, 3010, 3019, 3020, 3038, 3039, 3057, 3069, 3070, 3082, 3094, 3110, 3119
Zero-point energy: 619.5 kJ/mol
Entropy at 298.15 K (vibrations below 60 cm^-1 counted as 60): 418.6 J/(mol K)
Rotational constants (GHz): 3.496, 0.647, 0.580